Computed conformers of O=S(=O)(Nc1ccccn1)C1CCCCCC1 (isolated molecules, atoms numbered as in the SMILES, hydrogens last, ±0.1 kcal/mol)

conformer,shape,energy above the lowest (kcal/mol)
1,O1-S2-N4-C5 -168°; S2-N4-C5-C6 -46°; O1-S2-C11-C12 53°,0.00
2,O1-S2-N4-C5 -169°; S2-N4-C5-C6 -43°; O1-S2-C11-C12 51°,0.01
3,O1-S2-N4-C5 -177°; S2-N4-C5-C6 -54°; O1-S2-C11-C12 54°,0.44
4,O1-S2-N4-C5 173°; S2-N4-C5-C6 -42°; O1-S2-C11-C12 169°,0.59
5,O1-S2-N4-C5 176°; S2-N4-C5-C6 -51°; O1-S2-C11-C12 58°,0.62